**Calculated bonds broken and formed (isolated molecules, 298.15 K, bond dissociation enthalpies in kJ/mol, ±2 kJ/mol)**

COCN(C)C(=O)CNC(C)=O + hydrogen, [H][H] -> COCNC(=O)CNC(C)=O + methane, C
Broken: N-C in COCN(C)C(=O)CNC(C)=O 385.5, H-H in hydrogen, [H][H] 435.4
Formed: N-H in COCNC(=O)CNC(C)=O 461.7, C-H in methane, C 438.0
ΔH = 820.9 - 899.7 = -78.8 kJ/mol